Conformers of N[C@H](OC(F)(F)F)C(=O)NCBr (computed, gas phase, atoms numbered as in the SMILES, hydrogens last, ±0.004 eV)

conformer: shape, ΔE (eV)
- 1: H13-N1-C2-O3 50°; N1-C2-O3-C4 98°; C2-O3-C4-F5 -55°; N1-C2-C8-O9 153°; C2-C8-N10-C11 176°, 0.000
- 2: H13-N1-C2-O3 -71°; N1-C2-O3-C4 97°; C2-O3-C4-F5 64°; N1-C2-C8-O9 162°; C2-C8-N10-C11 -169°, 0.001
- 3: H13-N1-C2-O3 61°; N1-C2-O3-C4 -49°; C2-O3-C4-F5 -34°; N1-C2-C8-O9 153°; C2-C8-N10-C11 176°, 0.066
- 4: H13-N1-C2-O3 60°; N1-C2-O3-C4 146°; C2-O3-C4-F5 173°; N1-C2-C8-O9 106°; C2-C8-N10-C11 -7°, 0.155
- 5: H13-N1-C2-O3 65°; N1-C2-O3-C4 151°; C2-O3-C4-F5 176°; N1-C2-C8-O9 -103°; C2-C8-N10-C11 -10°, 0.175